Tautomers, calculated (gas phase, 298.15 K, ±0.5 kcal/mol)

tautomer A,tautomer B,ΔH (A to B) (kcal/mol),ΔG (A to B) (kcal/mol)
C=CC1C(O)=NC1COC,C=CC1C(=O)NC1COC,-16.1,-16.3
C=CC1=C(O)NC1COC,C=CC1C(=O)NC1COC,-25.4,-25.6